Geometry (calculated, isolated molecules, Å, at the energy minimum)

24
C7H13NO2S
C 0.8234 1.1855 -2.9959
H -1.5494 0.5834 0.1946
N 1.0615 0.7665 -0.6348
C -0.8222 0.0041 0.7479
H 1.3194 -0.2254 1.1016
H -0.7132 -3.6412 1.2594
O -1.2661 -2.4023 3.7055
H -0.5450 2.9299 -0.3325
H -2.3620 -0.8693 1.9149
H -0.8009 0.8395 -1.6574
C 0.1655 -3.1555 1.6736
C -0.0391 2.8157 -1.2909
H 0.9251 3.3186 -1.2272
S -0.3468 -1.8554 2.7539
C -1.3032 -0.7986 1.7066
O 0.8288 -1.1646 3.1941
C 0.1691 1.3464 -1.6334
H -0.6363 3.3018 -2.0614
H 0.1852 1.6018 -3.7747
C 0.5972 0.1732 0.3971
H 0.7286 -3.8493 2.2943
H 1.0013 0.1347 -3.2180
H 1.7815 1.7030 -3.0094
H 0.7979 -2.7424 0.8923

Structure: CC(C)/N=C\C=C/S(C)(=O)=O

30
C9H19NSi
H 4.3069 -1.5251 0.6447
H 3.5431 -3.1141 0.8150
C 0.7412 1.6128 -0.1657
C -2.7218 0.4441 0.5637
Si -1.9758 1.0333 -1.0458
H -1.1743 -0.0918 -3.0998
H 1.3263 -2.0128 1.0923
H -3.3710 3.0704 -1.2828
H -2.7606 2.5385 -2.8487
C -3.1664 2.1922 -1.8969
H -0.4398 3.0647 -1.0301
H 3.1652 -2.0904 -0.5778
H 2.6946 -2.4632 3.1256
H -3.6549 -0.0915 0.3810
C -0.4129 2.0204 -0.7263
H -4.1175 1.6983 -2.1004
H -2.5714 -0.9288 -2.4220
H 1.5772 2.2910 -0.0354
C -1.6379 -0.4223 -2.1695
N 2.1005 -0.0707 0.8295
H -2.0514 -0.2267 1.1019
H -2.9414 1.2877 1.2193
H 3.4511 -0.8698 2.9632
C 0.9829 0.2567 0.3121
H 0.1702 -0.4722 0.2111
C 3.3865 -2.0864 0.4884
H 1.7272 -0.9951 3.3242
C 2.5473 -1.4451 2.7664
C 2.2517 -1.4476 1.2745
H -0.9749 -1.1566 -1.7118

Structure: CC(C)/N=C/C=C\[Si](C)(C)C

30
C9H19NSi
C 0.4679 -2.3485 2.7487
N -0.1524 -2.8520 0.4689
H 2.5241 2.3515 -2.7361
C -0.2177 2.7165 0.1725
C 0.1675 -1.9971 -0.4233
C -1.7362 -3.4162 2.1956
H 0.8205 -0.3177 -2.3066
H 1.2034 -1.6034 2.4462
H -1.2248 2.3530 0.3808
H 0.5643 -2.3987 -1.3559
H 0.1006 -2.0936 3.7425
H -2.1482 -3.1380 3.1656
C 0.0950 -0.5321 -0.3780
C 0.4684 0.2223 -1.4271
C -0.6835 -2.4127 1.7546
H -1.1525 -1.4262 1.6884
H -0.2581 -0.0579 0.5293
H -1.7413 2.2482 -2.6851
H -1.2913 -4.4076 2.2713
H -0.7773 3.7094 -2.9107
Si 0.4119 2.0869 -1.4677
H -0.3842 2.2458 -3.8102
C -0.7295 2.6212 -2.8458
H 2.1301 3.8271 -1.8573
H 2.8207 2.4467 -1.0014
H -2.5502 -3.4642 1.4740
H -0.2540 3.8069 0.1688
H 0.9647 -3.3172 2.7980
C 2.1314 2.7378 -1.7946
H 0.4305 2.4100 0.9945

Structure: CC(C)/N=C\C=C\[Si](C)(C)C

16
C4H8BNO2
H 0.8131 -0.4843 -3.5596
C 0.5586 0.5368 -1.7002
C 0.0101 -0.0814 -2.9414
H -0.6064 -2.2707 2.9395
O 0.0270 -1.7342 2.4594
H 1.2675 1.3500 -1.8251
H 1.5441 1.6109 0.4876
H -0.4597 -0.6464 -0.2811
N 0.5491 0.5772 1.9289
O -1.5410 -0.0746 3.0220
H -0.6833 -0.8861 -2.7072
B -0.3449 -0.4227 2.4510
C 0.8176 0.8259 0.7138
H -1.6794 0.8725 3.0113
H -0.5121 0.6627 -3.5437
C 0.2396 0.1645 -0.4552

Structure: C/C=C/C=N\B(O)O

16
C4H8BNO2
H -2.2964 -0.0253 1.4548
H -2.0126 -1.5887 -1.2062
H -0.0504 0.6426 1.1872
H 3.5031 0.9980 1.5783
C -0.4936 0.0059 0.4302
O 2.6275 2.1767 -0.3057
H -2.9153 -2.1379 0.2042
H -0.0366 -1.0294 -1.4376
B 2.3589 0.8754 0.0295
C -2.5681 -1.2561 -0.3352
C -1.7701 -0.3806 0.5760
H -3.4571 -0.7268 -0.6796
C 0.3819 -0.3656 -0.6820
N 1.5808 0.0270 -0.8345
O 2.9190 0.3622 1.1612
H 2.2291 2.4225 -1.1407

Structure: C/C=C\C=N/B(O)O

16
C4H8BNO2
N -0.1510 -1.4813 0.7271
C 1.7340 1.0720 -1.0340
C 0.8663 2.2626 -1.2835
H 0.7940 2.4560 -2.3545
H -0.6908 0.3937 0.0423
C 0.0865 -0.3689 0.1412
H 2.1332 -0.8571 -0.3003
H -3.1645 -0.9518 1.8918
H -1.2094 -3.5941 1.3493
H -0.1389 2.1502 -0.8894
O -1.9038 -2.9653 1.5522
H 1.3114 3.1499 -0.8325
B -1.4879 -1.6971 1.2746
H 2.7520 1.1562 -1.3976
C 1.3978 -0.0716 -0.4159
O -2.3289 -0.6534 1.5292

Structure: C/C=C\C=N\B(O)O